# Conformers (calculated, isolated molecules, atoms numbered as in the SMILES, hydrogens last, ±0.4 kJ/mol)

## S=C(CCCl)Cc1ccccc1

conformer  shape                                                                     ΔE (kJ/mol)
1          S1-C2-C3-C4 -72°; C2-C3-C4-Cl5 179°; S1-C2-C6-C7 114°; C2-C6-C7-C8 -74°   0.0
2          S1-C2-C3-C4 70°; C2-C3-C4-Cl5 65°; S1-C2-C6-C7 117°; C2-C6-C7-C8 109°     0.6
3          S1-C2-C3-C4 135°; C2-C3-C4-Cl5 -58°; S1-C2-C6-C7 119°; C2-C6-C7-C8 121°   2.7
4          S1-C2-C3-C4 -90°; C2-C3-C4-Cl5 -176°; S1-C2-C6-C7 -107°; C2-C6-C7-C8 73°  4.3

## S=C(CCl)C1CC1

conformer  shape                                 ΔE (kJ/mol)
1          S1-C2-C3-Cl4 124°; S1-C2-C5-C6 32°    0.0
2          S1-C2-C3-Cl4 -119°; S1-C2-C5-C6 123°  14.9

## S=C(CCl)C1CCC1

conformer  shape                                 ΔE (kJ/mol)
1          S1-C2-C3-Cl4 130°; S1-C2-C5-C6 28°    0.0
2          S1-C2-C3-Cl4 -136°; S1-C2-C5-C6 -17°  3.3
3          S1-C2-C3-Cl4 151°; S1-C2-C5-C6 9°     4.3
4          S1-C2-C3-Cl4 112°; S1-C2-C5-C6 166°   7.5
5          S1-C2-C3-Cl4 98°; S1-C2-C5-C6 139°    15.4

## S=C(CCl)CBr

conformer  shape                                 ΔE (kJ/mol)
1          S1-C2-C3-Cl4 126°; S1-C2-C5-Br6 118°  0.0
2          S1-C2-C3-Cl4 147°; S1-C2-C5-Br6 -86°  11.9